## Deprotonation enthalpies, calculated (isolated molecules, 298.15 K, machine-learned potential, ±0.7 kcal/mol)

### CC(C)CCCc1cnnnc1NS(=O)(=O)c1ncccn1

| ion formed | atom | deprotonation enthalpy (kcal/mol) |
| --- | --- | --- |
| CC(C)CCCc1cnnnc1[N-]S(=O)(=O)c1ncccn1 | N | 318.8 |

### CC(C)CN(c1c(CNN)nsc1N(C)CF)C1CC1N

| ion formed | atom | deprotonation enthalpy (kcal/mol) |
| --- | --- | --- |
| CC(C)CN(c1c(CNN)nsc1N(C)CF)C1CC1[NH-] | N | 375.3 |
| CC(C)CN(c1c(C[N-]N)nsc1N(C)CF)C1CC1N | N | 377.7 |
| CC(C)CN(c1c(CN[NH-])nsc1N(C)CF)C1CC1N | N | 382.7 |

### CC(C)CNC1(C(=O)c2ccccn2)CCCC1NO

| ion formed | atom | deprotonation enthalpy (kcal/mol) |
| --- | --- | --- |
| CC(C)C[N-]C1(C(=O)c2ccccn2)CCCC1NO | N | 364.5 |